Bond strengths, calculated (isolated molecules, 298.15 K, some bonds left out, from a machine-learned potential, ±1.8 kJ/mol)

CC(=[N+]=[N-])C1CC1:

bond: radicals formed, bond dissociation enthalpy (kJ/mol)
C-H: [CH2]C(=[N+]=[N-])C1CC1 + [H], 307
C-H: CC(=[N+]=[N-])[C]1CC1 + [H], 338
C-C: [CH3] + [N-]=[N+]=[C]C1CC1, 345
C-H: CC(=[N+]=[N-])C1[CH]C1 + [H], 456

CC(=[N+]=[N-])C1CO1:

C-H: [CH2]C(=[N+]=[N-])C1CO1 + [H], 313
C-H: CC(=[N+]=[N-])[C]1CO1 + [H], 335
C-C: [CH3] + [N-]=[N+]=[C]C1CO1, 363
C-H: CC(=[N+]=[N-])C1[CH]O1 + [H], 428

CC(=[N+]=[N-])S(C)(=O)=O:

C-S: CC(=[N+]=[N-])[S](=O)=O + [CH3], 297
C-H: [CH2]C(=[N+]=[N-])S(C)(=O)=O + [H], 332
C-C: [CH3] + CS(=O)(=O)[C]=[N+]=[N-], 376
C-H: [CH2]S(=O)(=O)C(C)=[N+]=[N-] + [H], 429